Calculated reaction enthalpies from bond strengths (isolated molecules, 298.15 K, bond dissociation enthalpies in kJ/mol, machine-learned potential, ±1.9 kJ/mol):

NCCNCN + ClCl -> Cl + NCCNC(N)Cl
Broken: H-C in NCCNCN 381.9, Cl-Cl in ClCl 242.0
Formed: H-Cl in Cl 431.1, C-Cl in NCCNC(N)Cl 345.0
ΔH = 623.9 - 776.1 = -152.2 kJ/mol